**Electron affinities of radicals (computed, gas phase, 298.15 K, ±0.5 kcal/mol)**

radical	anion	electron affinity (kcal/mol)
C=CC[S]	C=CC[S-]	48.7
C#CCOC(=O)NCOC([CH2])=O	C#CCOC(=O)NCOC([CH2-])=O	53.3
C#CCOC(=O)[N]COC(C)=O	C#CCOC(=O)[N-]COC(C)=O	75.9
[C]#CCOC(=O)NCOC(C)=O	[C-]#CCOC(=O)NCOC(C)=O	77.3